## Isomers, calculated (gas phase, 298.15 K)

### C11H20N2S (±1 kJ/mol)

| isomer | ΔH relative to the lowest isomer listed (kJ/mol) |
| --- | --- |
| C#C[C@]1(C)CC(N)(N)[C@H](C)CCCS1 | 11.8 |
| C#C[C@]1(C)CC(N)(N)[C@@H](C)CCCS1 | 0.0 |

### C12H13NO2S (±3 kJ/mol)

| isomer | ΔH relative to the lowest isomer listed (kJ/mol) |
| --- | --- |
| CS(=O)(=O)/C=C/C=C/C=C/c1ccncc1 | 142.8 |
| CN(Cc1cccs1)C(=O)Cc1ccco1 | 42.6 |
| O[C@@H](Cc1cccs1)[C@H](O)c1ccncc1 | 10.8 |
| CS[C@H](O)CC(=O)Cc1ccc(C#N)cc1 | 1.7 |
| CSCC(=O)C[C@H](O)c1ccc(C#N)cc1 | 0.0 |

### C14H16 (±1 kJ/mol)

| isomer | ΔH relative to the lowest isomer listed (kJ/mol) |
| --- | --- |
| C#CC[C@H]1CC[C@H](c2ccccc2)C1 | 1.1 |
| C#CC[C@H]1CC[C@@H](c2ccccc2)C1 | 0.0 |

### C7H13NO3Si (±2 kJ/mol)

| isomer | ΔH relative to the lowest isomer listed (kJ/mol) |
| --- | --- |
| C[Si](C)(C)/C=C/C(=O)C[N+](=O)[O-] | 424.5 |
| C[Si](C)(C)CC(=O)/C=C/[N+](=O)[O-] | 408.7 |
| C=C[C@H](NC(C)=O)OC(=O)C[SiH3] | 199.5 |
| C[Si](C)(C)COC(=O)OCC#N | 136.9 |
| C[Si](C)(C)C(=O)CC(=O)C(N)=O | 90.6 |
| C[Si](C)(C)[C@](O)(C#N)CC(=O)O | 75.5 |
| C[Si](C)(C)[C@H]1C(=O)NC(=O)[C@H]1O | 0.0 |

### C11H22N2O4S2 (±1.2 kJ/mol)

| isomer | ΔH relative to the lowest isomer listed (kJ/mol) |
| --- | --- |
| CN[C@]1(C(N)=O)OC[C@H](C)C[C@@H](S(C)(=O)=O)[C@@H]1SC | 17.5 |
| CN[C@]1(C(N)=O)OC[C@@H](C)C[C@H](S(C)(=O)=O)[C@H]1SC | 17.3 |
| CN[C@]1(C(N)=O)OC[C@H](C)C[C@@H](S(C)(=O)=O)[C@H]1SC | 0.9 |
| CN[C@]1(C(N)=O)OC[C@H](C)C[C@H](S(C)(=O)=O)[C@H]1SC | 0.0 |

### C15H20FN3O4S (±1.4 kJ/mol)

| isomer | ΔH relative to the lowest isomer listed (kJ/mol) |
| --- | --- |
| COC(=O)NC[C@]1(CCO)[C@@H](/C(F)=C\c2ccns2)CCN1C=O | 31.7 |
| COC(=O)NC[C@]1(CCO)[C@H](/C(F)=C\c2ccns2)CCN1C=O | 26.5 |
| COC(=O)NC[C@]1(CCO)[C@H](/C(F)=C/c2ccns2)CCN1C=O | 15.4 |
| COC(=O)NC[C@]1(CCO)[C@@H](/C(F)=C/c2ccns2)CCN1C=O | 0.0 |

### C8H15N (±0.8 kJ/mol)

| isomer | ΔH relative to the lowest isomer listed (kJ/mol) |
| --- | --- |
| C=C[C@H](C)C[C@@H](N)C=C | 3.4 |
| C=C[C@H](C)C[C@H](N)C=C | 0.0 |

### C14H16O4 (±1.2 kJ/mol)

| isomer | ΔH relative to the lowest isomer listed (kJ/mol) |
| --- | --- |
| C=C[C@H](OC(=O)C[C@@H]1CO1)c1ccc(OC)cc1 | 0.9 |
| C=C[C@H](OC(=O)C[C@H]1CO1)c1ccc(OC)cc1 | 0.0 |